## Enthalpies of isomers of C5H10F2O2Si (computed, gas phase, 298.15 K, machine-learned potential, ±0.5 kcal/mol)

isomer: ΔH relative to the lowest isomer listed (kcal/mol)
CC(=O)CCO[SiH2]C(F)F: 0.0
CC(=O)O[C@H](C[SiH3])C(F)F: 8.1
O=C(CC(F)F)C[C@H](O)[SiH3]: 24.0